Calculated bond dissociation enthalpy by substituent (gas phase, 298.15 K, ±0.02 eV):

substituent	molecule	product	bond dissociation enthalpy (eV)
nitro	COC(=O)C1CCN([N+](=O)[O-])CC1	COC(=O)[C]1CCN([N+](=O)[O-])CC1 + [H]	3.937
H	COC(=O)C1CCNCC1	COC(=O)[C]1CCNCC1 + [H]	3.939
isopropyl	COC(=O)C1CCN(C(C)C)CC1	COC(=O)[C]1CCN(C(C)C)CC1 + [H]	3.944
carboxy	COC(=O)C1CCN(C(=O)O)CC1	COC(=O)[C]1CCN(C(=O)O)CC1 + [H]	3.947
formyl	COC(=O)C1CCN(C=O)CC1	COC(=O)[C]1CCN(C=O)CC1 + [H]	3.949
cyclopropyl	COC(=O)C1CCN(C2CC2)CC1	COC(=O)[C]1CCN(C2CC2)CC1 + [H]	3.950
dimethylamino	COC(=O)C1CCN(N(C)C)CC1	COC(=O)[C]1CCN(N(C)C)CC1 + [H]	3.953
benzyl	COC(=O)C1CCN(Cc2ccccc2)CC1	COC(=O)[C]1CCN(Cc2ccccc2)CC1 + [H]	3.955
hydroxymethyl	COC(=O)C1CCN(CO)CC1	COC(=O)[C]1CCN(CO)CC1 + [H]	3.956
acetoxy	COC(=O)C1CCN(OC(C)=O)CC1	COC(=O)[C]1CCN(OC(C)=O)CC1 + [H]	3.959
methoxy	COC(=O)C1CCN(OC)CC1	COC(=O)[C]1CCN(OC)CC1 + [H]	3.961
hydroxy	COC(=O)C1CCN(O)CC1	COC(=O)[C]1CCN(O)CC1 + [H]	3.963

substituent	molecule	product	bond dissociation enthalpy (eV)
2-furyl	NC(=O)CC(=S)OCc1ccco1	NC(=O)CC(=S)O[CH]c1ccco1 + [H]	3.751
4-methoxyphenyl	COc1ccc(COC(=S)CC(N)=O)cc1	COc1ccc([CH]OC(=S)CC(N)=O)cc1 + [H]	3.758
propynyl	CC#CCOC(=S)CC(N)=O	CC#C[CH]OC(=S)CC(N)=O + [H]	3.812
carbamoyl	NC(=O)COC(=S)CC(N)=O	NC(=O)[CH]OC(=S)CC(N)=O + [H]	4.171
methyl	CCOC(=S)CC(N)=O	C[CH]OC(=S)CC(N)=O + [H]	4.240
tert-butyl	CC(C)(C)COC(=S)CC(N)=O	CC(C)(C)[CH]OC(=S)CC(N)=O + [H]	4.275
H	COC(=S)CC(N)=O	[CH2]OC(=S)CC(N)=O + [H]	4.321
aminomethyl	NCCOC(=S)CC(N)=O	NC[CH]OC(=S)CC(N)=O + [H]	4.326

substituent	molecule	product	bond dissociation enthalpy (eV)
bromo	C=CC(CO)OC(=O)CBr	C=[C]C(CO)OC(=O)CBr + [H]	4.723
H	C=CC(CO)OC(C)=O	C=[C]C(CO)OC(C)=O + [H]	4.738
cyano	C=CC(CO)OC(=O)CC#N	C=[C]C(CO)OC(=O)CC#N + [H]	4.741
ethyl	C=CC(CO)OC(=O)CCC	C=[C]C(CO)OC(=O)CCC + [H]	4.752
propynyl	C=CC(CO)OC(=O)CC#CC	C=[C]C(CO)OC(=O)CC#CC + [H]	4.760
dihydroxyboryl	C=CC(CO)OC(=O)CB(O)O	C=[C]C(CO)OC(=O)CB(O)O + [H]	5.004